**Computed enthalpies of homolysis of CSCC=CCCl (isolated molecules, 298.15 K, from a machine-learned potential, ±1.8 kJ/mol)**

bond: radicals formed, enthalpy of homolysis (kJ/mol)
C-H: CSCC=[C]CCl + [H], 457.7
C-H: CSC[C]=CCCl + [H], 455.1
C-C: [CH]=CCSC + [CH2]Cl, 418.7
C-H: [CH2]SCC=CCCl + [H], 399.1
C-C: [CH2]SC + [CH]=CCCl, 399.1
C-H: CSCC=C[CH]Cl + [H], 352.4
C-H: CS[CH]C=CCCl + [H], 348.1
C-S: [CH3] + [S]CC=CCCl, 314.9
C-Cl: [CH2]C=CCSC + [Cl], 291.4
C-S: C[S] + [CH2]C=CCCl, 248.4